Bonds broken and formed, computed (gas phase, 298.15 K, bond dissociation enthalpies in kJ/mol, ±2 kJ/mol):

NC(=O)CNCC(N)=O + OO -> NC(=O)CNO + NC(=O)CO: ΔH -106.1 kJ/mol
  broken: N-C in NC(=O)CNCC(N)=O 328.0, O-O in OO 209.5
  formed: N-O in NC(=O)CNO 257.7, C-O in NC(=O)CO 385.9

CN(C)N(C#N)C(=O)O + N -> CN(C)N(N)C(=O)O + C#N: ΔH 77.2 kJ/mol
  broken: N-C in CN(C)N(C#N)C(=O)O 382.3, N-H in N 448.6
  formed: N-N in CN(C)N(N)C(=O)O 225.4, C-H in C#N 528.3

CCCC=CC(=O)CC#N + [H][H] -> C#N + CCCC=CC(C)=O: ΔH -23.5 kJ/mol
  broken: C-C in CCCC=CC(=O)CC#N 472.3, H-H in [H][H] 435.4
  formed: C-H in C#N 528.3, C-H in CCCC=CC(C)=O 402.9

O=C(O)NC(F)F + OO -> OC(F)F + O=C(O)NO: ΔH -103.5 kJ/mol
  broken: C-N in O=C(O)NC(F)F 440.5, O-O in OO 209.5
  formed: C-O in OC(F)F 468.1, N-O in O=C(O)NO 285.4